**Calculated reaction enthalpies from bond strengths (gas phase, 298.15 K, bond dissociation enthalpies in kJ/mol, ±2 kJ/mol)**

C#CCCC#C + chloromethane, CCl -> C#CCCC + chloroacetylene, C#CCl: ΔH 38 kJ/mol
  broken: C-C in C#CCCC#C 526, C-Cl in chloromethane, CCl 350
  formed: C-C in C#CCCC 379, C-Cl in chloroacetylene, C#CCl 459

NCc1cc(S)no1 + chloromethane, CCl -> ethylamine, CCN + Sc1cc(Cl)on1: ΔH 25 kJ/mol
  broken: C-C in NCc1cc(S)no1 435, C-Cl in chloromethane, CCl 350
  formed: C-C in ethylamine, CCN 345, C-Cl in Sc1cc(Cl)on1 415